Bond dissociation enthalpies, calculated (isolated molecules, 298.15 K, some bonds left out, machine-learned potential, ±0.5 kcal/mol):

COC(=O)CC=CCC#N:

bond	radicals formed	bond dissociation enthalpy (kcal/mol)
C-C	CO[C]=O + [CH2]C=CCC#N	78.5
C-H	COC(=O)CC=C[CH]C#N + hydrogen atom, [H]	81.4
C-H	COC(=O)[CH]C=CCC#N + hydrogen atom, [H]	82.2
C-O	methyl radical, [CH3] + N#CCC=CCC([O])=O	88.0
C-C	[CH]=CCC(=O)OC + [CH2]C#N	93.9
C-C	[CH2]C(=O)OC + [CH]=CCC#N	97.6
C-H	[CH2]OC(=O)CC=CCC#N + hydrogen atom, [H]	99.6
C-O	methoxy radical, C[O] + N#CCC=CC[C]=O	100.3
C-C	[CH2]C=CCC(=O)OC + [C]#N	105.5
C-H	COC(=O)CC=[C]CC#N + hydrogen atom, [H]	110.3
C-H	COC(=O)C[C]=CCC#N + hydrogen atom, [H]	110.5

C=CS(=O)(=O)CCCc1ccccc1:

bond	radicals formed	bond dissociation enthalpy (kcal/mol)
C-S	C=C[S](=O)=O + [CH2]CCc1ccccc1	73.1
C-C	[CH2]CS(=O)(=O)C=C + benzyl radical, [CH2]c1ccccc1	77.8
C-S	vinyl radical, [CH]=C + O=[S](=O)CCCc1ccccc1	79.3
C-H	C=CS(=O)(=O)CC[CH]c1ccccc1 + hydrogen atom, [H]	88.7
C-C	[CH2]S(=O)(=O)C=C + [CH2]Cc1ccccc1	93.9
C-H	C=CS(=O)(=O)C[CH]Cc1ccccc1 + hydrogen atom, [H]	97.5
C-H	C=CS(=O)(=O)[CH]CCc1ccccc1 + hydrogen atom, [H]	99.7
C-C	[CH2]CCS(=O)(=O)C=C + phenyl radical, [c]1ccccc1	103.8
C-H	[CH]=CS(=O)(=O)CCCc1ccccc1 + hydrogen atom, [H]	111.1
C-H	C=[C]S(=O)(=O)CCCc1ccccc1 + hydrogen atom, [H]	111.3
C-H	C=CS(=O)(=O)CCCc1[c]cccc1 + hydrogen atom, [H]	112.3
C-H	C=CS(=O)(=O)CCCc1c[c]ccc1 + hydrogen atom, [H]	112.5
C-H	C=CS(=O)(=O)CCCc1cc[c]cc1 + hydrogen atom, [H]	112.9

O=C(OC1CCC2NCCC2OC1)c1ccccc1:

bond	radicals formed	bond dissociation enthalpy (kcal/mol)
C-H	O=C(OC1CC[C]2NCCC2OC1)c1ccccc1 + hydrogen atom, [H]	88.5
C-O	[O]C(=O)c1ccccc1 + [CH]1CCC2NCCC2OC1	90.0
C-H	O=C(OC1CCC2N[CH]CC2OC1)c1ccccc1 + hydrogen atom, [H]	91.9
N-H	O=C(OC1CCC2[N]CCC2OC1)c1ccccc1 + hydrogen atom, [H]	92.4
C-H	O=C(OC1CCC2NCC[C]2OC1)c1ccccc1 + hydrogen atom, [H]	95.4
C-H	O=C(OC1[CH]OC2CCNC2CC1)c1ccccc1 + hydrogen atom, [H]	96.9
C-H	O=C(OC1[CH]CC2NCCC2OC1)c1ccccc1 + hydrogen atom, [H]	98.7
C-H	O=C(O[C]1CCC2NCCC2OC1)c1ccccc1 + hydrogen atom, [H]	99.0
C-H	O=C(OC1C[CH]C2NCCC2OC1)c1ccccc1 + hydrogen atom, [H]	99.1
C-H	O=C(OC1CCC2NC[CH]C2OC1)c1ccccc1 + hydrogen atom, [H]	99.7
C-O	O=[C]c1ccccc1 + [O]C1CCC2NCCC2OC1	102.1
C-C	O=[C]OC1CCC2NCCC2OC1 + phenyl radical, [c]1ccccc1	107.3
C-H	O=C(OC1CCC2NCCC2OC1)c1cc[c]cc1 + hydrogen atom, [H]	112.6
C-H	O=C(OC1CCC2NCCC2OC1)c1c[c]ccc1 + hydrogen atom, [H]	113.9
C-H	O=C(OC1CCC2NCCC2OC1)c1[c]cccc1 + hydrogen atom, [H]	114.3

N#Cc1cc2cccc(C=O)c2[nH]1:

bond	radicals formed	bond dissociation enthalpy (kcal/mol)
C-H	N#Cc1cc2cccc([C]=O)c2[nH]1 + hydrogen atom, [H]	92.7
N-H	N#CC1=Cc2cccc(C=O)c2[N]1 + hydrogen atom, [H]	99.7
C-C	N#Cc1cc2ccc[c]c2[nH]1 + formyl radical, [CH]=O	104.8
C-H	N#Cc1cc2[c]ccc(C=O)c2[nH]1 + hydrogen atom, [H]	113.5
C-H	N#Cc1cc2c[c]cc(C=O)c2[nH]1 + hydrogen atom, [H]	113.8
C-H	N#Cc1cc2cc[c]c(C=O)c2[nH]1 + hydrogen atom, [H]	113.9
C-H	N#Cc1[c]c2cccc(C=O)c2[nH]1 + hydrogen atom, [H]	121.2
C-C	[C]#N + O=Cc1cccc2c[c][nH]c12	138.7

CC(=NO)C1CCSC1:

bond	radicals formed	bond dissociation enthalpy (kcal/mol)
N-O	CC(=[N])C1CCSC1 + hydroxyl radical, [OH]	62.3
C-H	CC(=NO)[C]1CCSC1 + hydrogen atom, [H]	84.9
O-H	CC(=N[O])C1CCSC1 + hydrogen atom, [H]	85.6
C-H	[CH2]C(=NO)C1CCSC1 + hydrogen atom, [H]	90.0
C-H	CC(=NO)C1[CH]SCC1 + hydrogen atom, [H]	90.6
C-H	CC(=NO)C1C[CH]SC1 + hydrogen atom, [H]	91.4
C-C	C[C]=NO + [CH]1CCSC1	94.1
C-C	methyl radical, [CH3] + ON=[C]C1CCSC1	97.3
C-H	CC(=NO)C1[CH]CSC1 + hydrogen atom, [H]	98.5

COC(=O)c1ccnc(C)c1:

bond	radicals formed	bond dissociation enthalpy (kcal/mol)
C-O	methyl radical, [CH3] + Cc1cc(C([O])=O)ccn1	88.5
C-H	[CH2]c1cc(C(=O)OC)ccn1 + hydrogen atom, [H]	91.1
C-H	[CH2]OC(=O)c1ccnc(C)c1 + hydrogen atom, [H]	99.4
C-C	COC(=O)c1c[c]ncc1 + methyl radical, [CH3]	100.5
C-O	methoxy radical, C[O] + Cc1cc([C]=O)ccn1	101.4
C-H	COC(=O)c1c[c]nc(C)c1 + hydrogen atom, [H]	107.3
C-H	COC(=O)c1[c]c(C)ncc1 + hydrogen atom, [H]	113.8
C-H	COC(=O)c1[c]cnc(C)c1 + hydrogen atom, [H]	114.7

C#CCOC(=O)C(N)[N+](=O)[O-]:

bond	radicals formed	bond dissociation enthalpy (kcal/mol)
C-N	C#CCOC(=O)[CH]N + O=[N+][O-]	41.1
C-C	C#CCO[C]=O + N[CH][N+](=O)[O-]	74.0
C-O	C#C[CH2] + NC(C([O])=O)[N+](=O)[O-]	78.4
C-H	C#CCOC(=O)[C](N)[N+](=O)[O-] + hydrogen atom, [H]	81.7
C-H	C#C[CH]OC(=O)C(N)[N+](=O)[O-] + hydrogen atom, [H]	88.5
C-N	C#CCOC(=O)[CH][N+](=O)[O-] + amino radical, [NH2]	90.8
C-O	C#CC[O] + NC([C]=O)[N+](=O)[O-]	101.7
N-H	C#CCOC(=O)C([NH])[N+](=O)[O-] + hydrogen atom, [H]	107.2
C-C	[C]#C + [CH2]OC(=O)C(N)[N+](=O)[O-]	121.5
C-H	[C]#CCOC(=O)C(N)[N+](=O)[O-] + hydrogen atom, [H]	134.1

FC(F)(F)CNCS:

bond	radicals formed	bond dissociation enthalpy (kcal/mol)
C-S	[CH2]NCC(F)(F)F + sulfanyl radical, [SH]	69.0
C-N	[NH]CC(F)(F)F + [CH2]S	79.1
C-N	[CH2]C(F)(F)F + [NH]CS	84.9
S-H	FC(F)(F)CNC[S] + hydrogen atom, [H]	87.3
C-H	FC(F)(F)CN[CH]S + hydrogen atom, [H]	90.5
C-C	F[C](F)F + [CH2]NCS	91.9
C-H	FC(F)(F)[CH]NCS + hydrogen atom, [H]	92.0
N-H	FC(F)(F)C[N]CS + hydrogen atom, [H]	96.6
C-F	fluorine atom, [F] + F[C](F)CNCS	127.7